## Calculated torsional energies (gas phase, the rest relaxed at each angle, atoms numbered as in the SMILES, hydrogens last, ±0.1 kcal/mol)

### O=[N+]([O-])/C=C/[C@@H]1CO1

{"c4_c5_c6_c7_angle_degrees": 0, "relative_energy_kcal_per_mol": 3.4}
{"c4_c5_c6_c7_angle_degrees": 15, "relative_energy_kcal_per_mol": 3.1}
{"c4_c5_c6_c7_angle_degrees": 30, "relative_energy_kcal_per_mol": 2.1}
{"c4_c5_c6_c7_angle_degrees": 45, "relative_energy_kcal_per_mol": 0.9}
{"c4_c5_c6_c7_angle_degrees": 60, "relative_energy_kcal_per_mol": 0.1}
{"c4_c5_c6_c7_angle_degrees": 75, "relative_energy_kcal_per_mol": 0.0}
{"c4_c5_c6_c7_angle_degrees": 90, "relative_energy_kcal_per_mol": 0.6}
{"c4_c5_c6_c7_angle_degrees": 105, "relative_energy_kcal_per_mol": 1.8}
{"c4_c5_c6_c7_angle_degrees": 120, "relative_energy_kcal_per_mol": 3.2}
{"c4_c5_c6_c7_angle_degrees": 135, "relative_energy_kcal_per_mol": 4.1}
{"c4_c5_c6_c7_angle_degrees": 150, "relative_energy_kcal_per_mol": 3.8}
{"c4_c5_c6_c7_angle_degrees": 165, "relative_energy_kcal_per_mol": 2.6}
{"c4_c5_c6_c7_angle_degrees": 180, "relative_energy_kcal_per_mol": 1.3}
{"c4_c5_c6_c7_angle_degrees": 195, "relative_energy_kcal_per_mol": 0.5}
{"c4_c5_c6_c7_angle_degrees": 210, "relative_energy_kcal_per_mol": 0.2}
{"c4_c5_c6_c7_angle_degrees": 225, "relative_energy_kcal_per_mol": 0.5}
{"c4_c5_c6_c7_angle_degrees": 240, "relative_energy_kcal_per_mol": 1.3}
{"c4_c5_c6_c7_angle_degrees": 255, "relative_energy_kcal_per_mol": 2.4}
{"c4_c5_c6_c7_angle_degrees": 270, "relative_energy_kcal_per_mol": 3.2}
{"c4_c5_c6_c7_angle_degrees": 285, "relative_energy_kcal_per_mol": 3.3}
{"c4_c5_c6_c7_angle_degrees": 300, "relative_energy_kcal_per_mol": 3.0}
{"c4_c5_c6_c7_angle_degrees": 315, "relative_energy_kcal_per_mol": 2.7}
{"c4_c5_c6_c7_angle_degrees": 330, "relative_energy_kcal_per_mol": 2.7}
{"c4_c5_c6_c7_angle_degrees": 345, "relative_energy_kcal_per_mol": 3.1}

### CN(C)CS(C)(=O)=O

{"n2_c4_s5_c6_angle_degrees": 0, "relative_energy_kcal_per_mol": 4.8}
{"n2_c4_s5_c6_angle_degrees": 15, "relative_energy_kcal_per_mol": 4.1}
{"n2_c4_s5_c6_angle_degrees": 30, "relative_energy_kcal_per_mol": 2.5}
{"n2_c4_s5_c6_angle_degrees": 45, "relative_energy_kcal_per_mol": 1.3}
{"n2_c4_s5_c6_angle_degrees": 60, "relative_energy_kcal_per_mol": 0.8}
{"n2_c4_s5_c6_angle_degrees": 75, "relative_energy_kcal_per_mol": 0.2}
{"n2_c4_s5_c6_angle_degrees": 90, "relative_energy_kcal_per_mol": 0.0}
{"n2_c4_s5_c6_angle_degrees": 105, "relative_energy_kcal_per_mol": 0.5}
{"n2_c4_s5_c6_angle_degrees": 120, "relative_energy_kcal_per_mol": 1.1}
{"n2_c4_s5_c6_angle_degrees": 135, "relative_energy_kcal_per_mol": 1.1}
{"n2_c4_s5_c6_angle_degrees": 150, "relative_energy_kcal_per_mol": 0.7}
{"n2_c4_s5_c6_angle_degrees": 165, "relative_energy_kcal_per_mol": 0.3}
{"n2_c4_s5_c6_angle_degrees": 180, "relative_energy_kcal_per_mol": 0.3}
{"n2_c4_s5_c6_angle_degrees": 195, "relative_energy_kcal_per_mol": 0.3}
{"n2_c4_s5_c6_angle_degrees": 210, "relative_energy_kcal_per_mol": 0.7}
{"n2_c4_s5_c6_angle_degrees": 225, "relative_energy_kcal_per_mol": 1.1}
{"n2_c4_s5_c6_angle_degrees": 240, "relative_energy_kcal_per_mol": 1.1}
{"n2_c4_s5_c6_angle_degrees": 255, "relative_energy_kcal_per_mol": 0.5}
{"n2_c4_s5_c6_angle_degrees": 270, "relative_energy_kcal_per_mol": 0.0}
{"n2_c4_s5_c6_angle_degrees": 285, "relative_energy_kcal_per_mol": 0.2}
{"n2_c4_s5_c6_angle_degrees": 300, "relative_energy_kcal_per_mol": 0.8}
{"n2_c4_s5_c6_angle_degrees": 315, "relative_energy_kcal_per_mol": 1.3}
{"n2_c4_s5_c6_angle_degrees": 330, "relative_energy_kcal_per_mol": 2.5}
{"n2_c4_s5_c6_angle_degrees": 345, "relative_energy_kcal_per_mol": 4.1}

### CC(=O)CN=C=S

{"c1_c2_c4_n5_angle_degrees": 0, "relative_energy_kcal_per_mol": 0.1}
{"c1_c2_c4_n5_angle_degrees": 15, "relative_energy_kcal_per_mol": 0.1}
{"c1_c2_c4_n5_angle_degrees": 30, "relative_energy_kcal_per_mol": 0.2}
{"c1_c2_c4_n5_angle_degrees": 45, "relative_energy_kcal_per_mol": 0.5}
{"c1_c2_c4_n5_angle_degrees": 60, "relative_energy_kcal_per_mol": 1.1}
{"c1_c2_c4_n5_angle_degrees": 75, "relative_energy_kcal_per_mol": 1.7}
{"c1_c2_c4_n5_angle_degrees": 90, "relative_energy_kcal_per_mol": 2.5}
{"c1_c2_c4_n5_angle_degrees": 105, "relative_energy_kcal_per_mol": 2.9}
{"c1_c2_c4_n5_angle_degrees": 120, "relative_energy_kcal_per_mol": 2.7}
{"c1_c2_c4_n5_angle_degrees": 135, "relative_energy_kcal_per_mol": 1.9}
{"c1_c2_c4_n5_angle_degrees": 150, "relative_energy_kcal_per_mol": 0.9}
{"c1_c2_c4_n5_angle_degrees": 165, "relative_energy_kcal_per_mol": 0.2}
{"c1_c2_c4_n5_angle_degrees": 180, "relative_energy_kcal_per_mol": 0.0}
{"c1_c2_c4_n5_angle_degrees": 195, "relative_energy_kcal_per_mol": 0.2}
{"c1_c2_c4_n5_angle_degrees": 210, "relative_energy_kcal_per_mol": 0.9}
{"c1_c2_c4_n5_angle_degrees": 225, "relative_energy_kcal_per_mol": 1.9}
{"c1_c2_c4_n5_angle_degrees": 240, "relative_energy_kcal_per_mol": 2.7}
{"c1_c2_c4_n5_angle_degrees": 255, "relative_energy_kcal_per_mol": 2.9}
{"c1_c2_c4_n5_angle_degrees": 270, "relative_energy_kcal_per_mol": 2.5}
{"c1_c2_c4_n5_angle_degrees": 285, "relative_energy_kcal_per_mol": 1.7}
{"c1_c2_c4_n5_angle_degrees": 300, "relative_energy_kcal_per_mol": 1.1}
{"c1_c2_c4_n5_angle_degrees": 315, "relative_energy_kcal_per_mol": 0.5}
{"c1_c2_c4_n5_angle_degrees": 330, "relative_energy_kcal_per_mol": 0.2}
{"c1_c2_c4_n5_angle_degrees": 345, "relative_energy_kcal_per_mol": 0.1}